Calculated loss of carbon dioxide by substituent (gas phase, 298.15 K, machine-learned potential, ±0.5 kcal/mol)

substituent: molecule; product; reaction enthalpy (kcal/mol)
4-pyridyl: CC(Nc1ccncc1)C(=O)O; CCNc1ccncc1 + O=C=O; -5.8
4-methoxyphenyl: COc1ccc(NC(C)C(=O)O)cc1; CCNc1ccc(OC)cc1 + O=C=O; -5.7
ethynyl: C#CNC(C)C(=O)O; C#CNCC + O=C=O; -5.6
methoxycarbonyl: COC(=O)NC(C)C(=O)O; CCNC(=O)OC + O=C=O; -5.3
H: alanine (CC(N)C(=O)O); CCN + O=C=O; -4.4